Bonds broken and formed (computed, gas phase, 298.15 K, bond dissociation enthalpies in kcal/mol, ±0.5 kcal/mol)

O=C(C[SiH3])C(=O)CCCl + methane, C -> CC(=O)CCCl + O=CC[SiH3]; broken C-C in O=C(C[SiH3])C(=O)CCCl 74.1, C-H in methane, C 104.7; formed C-C in CC(=O)CCCl 85.3, C-H in O=CC[SiH3] 88.8; ΔH 178.8 - 174.1 = 4.7 kcal/mol